Torsional energies, computed (isolated molecules, the rest relaxed at each angle, atoms numbered as in the SMILES, hydrogens last, from a machine-learned potential, ±0.4 kJ/mol)

**CC#C[C@@H](C#N)COC**

C4-C7-O8-C9 angle (degrees),relative energy (kJ/mol)
-150,6
-120,10
-90,6
-60,5
-30,17
0,29
30,21
60,8
90,4
120,3
150,2
180,0

**FC(F)(F)OC1=CC1**

C2-O5-C6-C7 angle (degrees),relative energy (kJ/mol)
-150,3
-120,11
-90,15
-60,10
-30,3
0,0
30,3
60,10
90,15
120,11
150,3
180,0

**C[S@@](=O)[C@@H]1CNC1=O**

C1-S2-C4-C5 angle (degrees),relative energy (kJ/mol)
-150,13
-120,17
-90,8
-60,11
-30,33
0,42
30,32
60,18
90,18
120,18
150,5
180,1